Computed geometry (isolated molecules, Å, at the energy minimum):

CC(C)(C)[C@@H]1CCC[C@@H]2OC[C@H]2C1, C12H22O:

35
CC(C)(C)[C@@H]1CCC[C@@H]2OC[C@H]2C1 C12H22O
C 2.693 -0.908 0.873
C 1.428 -1.349 0.133
C 0.798 -2.526 0.877
C 1.857 -1.813 -1.261
C 0.445 -0.153 0.013
C -0.105 0.312 1.380
C -0.269 1.834 1.533
C -1.460 2.468 0.807
C -1.482 2.019 -0.624
O -2.621 2.422 -1.423
C -2.664 1.098 -2.010
C -1.818 0.549 -0.857
C -0.668 -0.417 -1.025
H 2.488 -0.575 1.889
H 3.184 -0.090 0.342
H 3.398 -1.738 0.936
H 0.529 -2.259 1.898
H -0.100 -2.888 0.374
H 1.505 -3.356 0.926
H 2.262 -0.981 -1.841
H 1.030 -2.248 -1.820
H 2.636 -2.573 -1.176
H 1.047 0.676 -0.378
H -1.049 -0.192 1.604
H 0.587 -0.004 2.160
H -0.354 2.071 2.595
H 0.655 2.308 1.188
H -1.400 3.556 0.875
H -2.397 2.160 1.277
H -0.559 2.313 -1.140
H -3.683 0.736 -2.127
H -2.145 1.082 -2.973
H -2.485 0.226 -0.058
H -1.032 -1.444 -0.937
H -0.250 -0.318 -2.028

Rotational constants (GHz): 1.409, 0.509, 0.426

CC(C)(C)[C@@H]1CCC[C@H]2OC[C@H]2C1, C12H22O:

35
CC(C)(C)[C@@H]1CCC[C@H]2OC[C@H]2C1 C12H22O
C -2.749 -0.446 0.814
C -1.745 -0.626 -0.330
C -1.629 -2.134 -0.574
C -2.300 0.048 -1.584
C -0.356 -0.048 0.066
C -0.420 1.408 0.539
C 0.771 1.860 1.380
C 2.115 1.940 0.668
C 2.765 0.621 0.320
O 2.715 -0.358 1.388
C 2.419 -1.403 0.438
C 2.128 -0.377 -0.665
C 0.672 -0.200 -1.067
H -3.051 0.591 0.942
H -2.333 -0.801 1.759
H -3.650 -1.024 0.607
H -1.000 -2.379 -1.428
H -1.221 -2.637 0.305
H -2.617 -2.555 -0.770
H -2.424 1.121 -1.433
H -1.647 -0.102 -2.444
H -3.277 -0.368 -1.832
H -0.028 -0.647 0.923
H -1.309 1.556 1.150
H -0.525 2.068 -0.328
H 0.874 1.197 2.242
H 0.547 2.853 1.773
H 2.026 2.522 -0.255
H 2.811 2.487 1.309
H 3.810 0.806 0.050
H 3.297 -2.025 0.250
H 1.591 -2.031 0.769
H 2.722 -0.519 -1.568
H 0.597 0.668 -1.730
H 0.421 -1.063 -1.684

Rotational constants (GHz): 1.319, 0.570, 0.491

CC(C)(C)[C@@H]1CCC[C@@H]2OCCCC[C@@H]21, C14H26O:

41
CC(C)(C)[C@@H]1CCC[C@@H]2OCCCC[C@@H]21 C14H26O
C -1.090 1.471 -2.310
C -0.786 1.828 -0.851
C -0.401 3.312 -0.818
C -2.061 1.663 -0.026
C 0.399 1.023 -0.234
C 1.569 0.830 -1.199
C 2.808 0.384 -0.434
C 2.527 -0.901 0.330
C 1.309 -0.782 1.230
O 1.170 -2.068 1.817
C -0.053 -2.352 2.475
C -1.006 -3.085 1.545
C -1.585 -2.238 0.416
C -0.554 -1.425 -0.371
C 0.054 -0.303 0.481
H -0.226 1.637 -2.952
H -1.897 2.109 -2.674
H -1.410 0.439 -2.437
H -0.270 3.654 0.209
H -1.182 3.918 -1.281
H 0.527 3.497 -1.358
H -2.449 0.645 -0.072
H -1.888 1.915 1.022
H -2.836 2.332 -0.405
H 0.776 1.670 0.571
H 1.777 1.757 -1.736
H 1.312 0.079 -1.951
H 3.099 1.175 0.264
H 3.649 0.236 -1.113
H 3.380 -1.196 0.942
H 2.349 -1.716 -0.375
H 1.520 -0.048 2.022
H -0.503 -1.441 2.884
H 0.200 -2.997 3.317
H -1.823 -3.506 2.137
H -0.449 -3.925 1.124
H -2.324 -1.545 0.829
H -2.127 -2.895 -0.267
H 0.227 -2.090 -0.746
H -1.047 -1.007 -1.246
H -0.687 -0.049 1.242

Rotational constants (GHz): 0.880, 0.469, 0.363

CC(C)(C)[C@@H]1CCC[C@@H]2OCCCC[C@H]21, C14H26O:

41
CC(C)(C)[C@@H]1CCC[C@@H]2OCCCC[C@H]21 C14H26O
C 1.134 -1.651 -2.304
C 0.816 -1.836 -0.813
C 1.782 -2.932 -0.339
C -0.600 -2.382 -0.617
C 1.043 -0.499 -0.029
C 1.484 -0.753 1.423
C 1.854 0.521 2.170
C 0.725 1.537 2.141
C 0.307 1.778 0.703
O -0.605 2.862 0.604
C -1.962 2.587 0.907
C -2.744 2.367 -0.373
C -2.382 1.078 -1.101
C -0.884 0.821 -1.294
C -0.165 0.481 0.021
H 2.195 -1.428 -2.427
H 0.925 -2.575 -2.846
H 0.578 -0.851 -2.782
H 1.698 -3.790 -1.007
H 2.819 -2.591 -0.367
H 1.558 -3.274 0.670
H -1.368 -1.738 -1.040
H -0.687 -3.360 -1.094
H -0.820 -2.515 0.444
H 1.872 0.015 -0.533
H 2.342 -1.420 1.445
H 0.673 -1.263 1.955
H 2.131 0.282 3.198
H 2.740 0.961 1.701
H 1.031 2.484 2.586
H -0.130 1.164 2.713
H 1.180 2.134 0.146
H -2.055 1.732 1.583
H -2.345 3.462 1.434
H -3.814 2.372 -0.149
H -2.546 3.225 -1.020
H -2.870 1.081 -2.077
H -2.799 0.228 -0.551
H -0.801 -0.002 -1.993
H -0.408 1.685 -1.766
H -0.902 0.004 0.679

Rotational constants (GHz): 0.878, 0.474, 0.349